Electron affinities of radicals (computed, isolated molecules, 298.15 K, ±0.4 kcal/mol)

radical: anion, electron affinity (kcal/mol)
Cc1ccc([NH])o1: Cc1ccc([NH-])o1, 25.0
Cc1ccc([O])o1: Cc1ccc([O-])o1, 36.9
Cc1ccc([S])o1: Cc1ccc([S-])o1, 46.8
N#Cc1ccc(C[O])o1: N#Cc1ccc(C[O-])o1, 61.4